Reaction energies (computed, isolated molecules, 298.15 K, ±3 kJ/mol)

| reaction | type | reaction enthalpy (kJ/mol) | ΔG (kJ/mol) |
| --- | --- | --- | --- |
| FC(F)(F)Oc1nsc(Br)n1 + Cl ⇌ FC(F)(F)Oc1nsc(Cl)n1 + Br | exchange of bromine for chlorine | 4.9 | 4.8 |